Relaxed molecules: calculated positions (Å); atoms in no particular order

18
C6H7BN2O2
H 1.863 -2.956 -0.734
C 2.144 0.595 0.727
O -1.440 2.940 0.862
C -0.177 0.857 0.303
H 3.103 0.949 1.084
C 0.911 -2.444 -0.752
H 1.048 2.396 1.189
O -2.638 1.131 -0.203
H -0.152 -4.037 -1.620
N -0.215 -0.387 -0.196
H -3.422 1.679 -0.170
C 1.015 1.395 0.787
C 0.930 -1.078 -0.209
B -1.517 1.691 0.318
H -2.255 3.444 0.855
H -1.130 -2.502 -1.242
N 2.119 -0.641 0.234
C -0.187 -3.030 -1.233

Bonds of each atom but hydrogen, with their lengths:
C2: H5 1.083, C12 1.385, N17 1.331
O3: B14 1.365, H15 0.958
C4: N10 1.341, C12 1.394, B14 1.578
C6: H1 1.081, C13 1.470, C18 1.334
O8: H11 0.957, B14 1.357
N10: C4 1.341, C13 1.337
C12: C2 1.385, C4 1.394, H7 1.079
C13: C6 1.470, N10 1.337, N17 1.342
B14: O3 1.365, C4 1.578, O8 1.357
N17: C2 1.331, C13 1.342
C18: C6 1.334, H9 1.079, H16 1.081

Double bond: C6=C18
Aromatic bonds: C2:C12, C2:N17, C4:N10, C4:C12, N10:C13, C13:N17

SMILES: C=Cc1nccc(B(O)O)n1

Atoms in the order of the SMILES: C18, C6, C13, N17, C2, C12, C4, B14, O8, O3, N10

---

24
C7H10F3NO3
O 0.712 0.419 -1.244
H -1.730 -0.128 -0.900
H -0.984 2.256 -0.758
H -1.003 2.157 0.997
N -4.012 2.323 0.094
H 0.280 -3.273 -0.803
H 2.699 0.788 -0.767
H -1.689 -0.249 0.860
C 1.063 -0.040 2.204
C 2.107 0.215 -1.475
H -0.069 -1.915 -1.896
O 0.959 0.526 0.985
C -2.880 2.089 0.095
C -1.248 0.250 0.000
C -0.189 -2.298 -0.883
C 0.227 -0.113 -0.074
O 0.479 -1.468 0.059
H 2.289 0.567 -2.484
F -0.091 -0.538 2.652
C -1.455 1.761 0.090
H 2.363 -0.840 -1.397
F 1.450 0.913 3.041
F 1.967 -1.010 2.254
H -1.248 -2.390 -0.646

Bonds of each atom but hydrogen, with their lengths:
O1: C10 1.429, C16 1.374
N5: C13 1.156
C9: O12 1.348, F19 1.334, F22 1.326, F23 1.327
C10: O1 1.429, H7 1.086, H18 1.084, H21 1.088
O12: C9 1.348, C16 1.437
C13: N5 1.156, C20 1.462
C14: H2 1.089, H8 1.088, C16 1.521, C20 1.528
C15: H6 1.085, H11 1.090, O17 1.422, H24 1.089
C16: O1 1.374, O12 1.437, C14 1.521, O17 1.385
O17: C15 1.422, C16 1.385
F19: C9 1.334
C20: H3 1.089, H4 1.088, C13 1.462, C14 1.528
F22: C9 1.326
F23: C9 1.327

Triple bond: N5#C13

SMILES: COC(CCC#N)(OC)OC(F)(F)F

Atoms in the order of the SMILES: C15, O17, C16, C14, C20, C13, N5, O1, C10, O12, C9, F19, F22, F23

---

19
C8H8O2S
O 2.268 1.962 -0.529
S 0.128 -2.827 -0.414
H 1.254 1.533 2.407
H -2.751 -2.047 -2.435
O 1.385 -0.694 1.215
H -1.019 1.120 1.286
C 0.414 -0.289 0.604
C -0.351 -1.183 -0.274
H -1.908 0.064 -1.114
H 0.529 2.974 1.721
H 3.022 2.717 1.171
C -1.451 -0.911 -1.053
C 2.180 2.239 0.643
H -1.256 -4.141 -1.917
H -0.274 1.543 -0.248
C 0.946 1.996 1.469
C -0.072 1.140 0.744
C -1.905 -2.046 -1.766
C -1.138 -3.151 -1.510

Bonds of each atom but hydrogen, with their lengths:
O1: C13 1.208
S2: C8 1.718, C19 1.706
O5: C7 1.217
C7: O5 1.217, C8 1.468, C17 1.516
C8: S2 1.718, C7 1.468, C12 1.375
C12: C8 1.375, H9 1.079, C18 1.415
C13: O1 1.208, H11 1.103, C16 1.505
C16: H3 1.090, H10 1.093, C13 1.505, C17 1.515
C17: H6 1.091, C7 1.516, H15 1.090, C16 1.515
C18: H4 1.079, C12 1.415, C19 1.369
C19: S2 1.706, H14 1.077, C18 1.369

Double bonds: O1=C13, O5=C7
Aromatic bonds: S2:C8, S2:C19, C8:C12, C12:C18, C18:C19

SMILES: O=CCCC(=O)c1cccs1

Atoms in the order of the SMILES: O1, C13, C16, C17, C7, O5, C8, C12, C18, C19, S2

---

18
C4H7BN2O4
H -2.485 1.247 2.781
H -0.587 0.456 -3.384
H 2.294 -0.598 -1.263
C 0.624 -1.177 -0.110
C 0.704 0.692 -1.854
O -0.090 -1.956 -0.704
C 1.446 -0.101 -0.785
H 1.834 0.606 -0.060
C 0.161 -0.748 2.158
N -0.022 -0.047 -2.724
O -1.780 0.621 2.955
N 0.865 -1.317 1.257
O -1.136 0.726 0.616
H 0.439 -0.976 3.186
B -1.021 0.269 1.887
H -1.800 1.392 0.435
H -0.273 -0.986 -2.458
O 0.829 1.899 -1.932

Bonds of each atom but hydrogen, with their lengths:
C4: O6 1.212, C7 1.513, N12 1.395
C5: C7 1.524, N10 1.353, O18 1.216
O6: C4 1.212
C7: H3 1.093, C4 1.513, C5 1.524, H8 1.084
C9: N12 1.277, H14 1.089, B15 1.583
N10: H2 1.004, C5 1.353, H17 1.008
O11: H1 0.959, B15 1.357
N12: C4 1.395, C9 1.277
O13: B15 1.356, H16 0.958
B15: C9 1.583, O11 1.357, O13 1.356
O18: C5 1.216

Double bonds: C4=O6, C5=O18, C9=N12

SMILES: NC(=O)CC(=O)/N=C\B(O)O

Atoms in the order of the SMILES: N10, C5, O18, C7, C4, O6, N12, C9, B15, O13, O11

---

23
C7H12F2N2
C 0.034 -0.561 -2.025
N -1.449 -1.189 3.170
H -0.706 -1.093 0.523
H 1.287 -2.195 -2.426
H -1.464 -1.610 4.090
H 0.905 2.071 -0.244
C 1.152 -1.267 -1.890
H -1.790 -0.241 3.270
C -0.225 0.753 -1.334
H -0.761 -0.904 -2.676
C -0.087 -0.594 1.256
C 0.641 0.480 0.935
N 0.757 1.078 -0.323
F -1.177 1.643 -3.289
F -0.443 3.060 -1.798
H 1.942 -0.935 -1.233
H 0.263 -2.202 2.608
H 1.262 0.954 1.687
H 0.758 1.918 -2.899
H -1.241 0.746 -0.915
C -0.196 1.853 -2.380
C -0.085 -1.167 2.636
H 0.624 -0.605 3.256

Bonds of each atom but hydrogen, with their lengths:
C1: C7 1.329, C9 1.507, H10 1.083
N2: H5 1.012, H8 1.012, C22 1.465
C7: C1 1.329, H4 1.080, H16 1.080
C9: C1 1.507, N13 1.446, H20 1.099, C21 1.518
C11: H3 1.081, C12 1.337, C22 1.494
C12: C11 1.337, N13 1.398, H18 1.084
N13: H6 1.007, C9 1.446, C12 1.398
F14: C21 1.354
F15: C21 1.363
C21: C9 1.518, F14 1.354, F15 1.363, H19 1.088
C22: N2 1.465, C11 1.494, H17 1.092, H23 1.097

Double bonds: C1=C7, C11=C12

SMILES: C=C[C@@H](N/C=C/CN)C(F)F

Atoms in the order of the SMILES: C7, C1, C9, N13, C12, C11, C22, N2, C21, F15, F14

---

20
C7H9NO3
H -1.931 1.249 0.194
O 0.403 1.090 -0.532
C -2.023 -0.618 -0.861
H -3.075 0.697 -2.149
H -2.639 -0.089 1.122
C 0.457 0.355 0.419
O -0.628 -0.115 1.062
H 1.713 0.141 2.112
H -4.121 -0.188 -1.047
C -3.236 -0.273 -1.678
C -1.855 0.184 0.419
C 1.717 -0.148 1.062
N 5.137 -0.445 1.501
H -3.391 -1.025 -2.444
H 2.936 1.483 0.342
C 4.177 -0.069 0.978
H 2.942 0.077 -0.700
H 1.696 -1.238 1.038
O -1.223 -1.462 -1.180
C 2.945 0.394 0.341

Bonds of each atom but hydrogen, with their lengths:
O2: C6 1.203
C3: C10 1.503, C11 1.520, O19 1.206
C6: O2 1.203, O7 1.346, C12 1.501
O7: C6 1.346, C11 1.417
C10: C3 1.503, H4 1.090, H9 1.090, H14 1.085
C11: H1 1.091, C3 1.520, H5 1.088, O7 1.417
C12: C6 1.501, H8 1.089, H18 1.090, C20 1.524
N13: C16 1.156
C16: N13 1.156, C20 1.462
O19: C3 1.206
C20: C12 1.524, H15 1.089, C16 1.462, H17 1.088

Double bonds: O2=C6, C3=O19
Triple bond: N13#C16

SMILES: CC(=O)COC(=O)CCC#N

Atoms in the order of the SMILES: C10, C3, O19, C11, O7, C6, O2, C12, C20, C16, N13

---

23
C9H11BrClN
H 0.285 -2.122 -0.920
N -3.023 1.397 -0.059
C -1.966 0.569 -0.474
C 2.146 -0.129 1.815
H -0.575 2.132 -0.403
H -1.241 1.860 -2.012
C -0.850 1.358 -1.124
Br -2.575 -0.866 -1.785
H 1.132 1.222 -1.905
C 1.642 0.518 0.695
H 0.134 -0.177 -2.271
C 1.309 -2.227 0.958
C 0.388 0.540 -1.491
H 2.669 0.417 2.586
C 0.810 -1.561 -0.157
H 1.781 1.588 0.598
C 0.968 -0.185 -0.305
H -3.409 1.938 -0.820
C 1.972 -1.502 1.937
H -3.766 0.882 0.388
H 1.185 -3.294 1.069
Cl 2.596 -2.319 3.331
H -1.612 -0.040 0.351

Bonds of each atom but hydrogen, with their lengths:
N2: C3 1.405, H18 1.010, H20 1.009
C3: N2 1.405, C7 1.513, Br8 2.037, H23 1.085
C4: C10 1.388, H14 1.080, C19 1.389
C7: C3 1.513, H5 1.093, H6 1.092, C13 1.529
Br8: C3 2.037
C10: C4 1.388, H16 1.083, C17 1.396
C12: C15 1.391, C19 1.387, H21 1.080
C13: C7 1.529, H9 1.091, H11 1.089, C17 1.506
C15: H1 1.083, C12 1.391, C17 1.393
C17: C10 1.396, C13 1.506, C15 1.393
C19: C4 1.389, C12 1.387, Cl22 1.732
Cl22: C19 1.732

Aromatic bonds: C4:C10, C4:C19, C10:C17, C12:C15, C12:C19, C15:C17

SMILES: N[C@@H](Br)CCc1ccc(Cl)cc1

Atoms in the order of the SMILES: N2, C3, Br8, C7, C13, C17, C10, C4, C19, Cl22, C12, C15

---

25
C11H11NO2
H 4.702 -1.130 -0.255
H -2.936 2.819 -2.118
O 3.068 -3.819 -0.038
H -3.559 3.907 0.013
H -1.182 1.048 -2.139
H 2.449 -0.558 -0.243
C -0.854 1.174 -0.033
C 0.930 -1.984 0.073
H -2.303 -0.836 0.354
C -2.173 2.760 1.183
H -0.690 1.463 2.076
H -2.442 3.234 2.116
C -1.458 -1.506 0.317
C -2.801 3.137 0.001
C -2.451 2.525 -1.198
H -1.625 -2.563 0.445
N 4.531 -2.115 -0.281
C -0.204 -1.078 0.118
H 0.723 -3.039 0.198
O 0.159 0.232 -0.060
H 5.306 -2.750 -0.236
C 3.276 -2.624 -0.132
C -1.194 1.772 1.171
C -1.472 1.537 -1.220
C 2.199 -1.602 -0.111

Bonds of each atom but hydrogen, with their lengths:
O3: C22 1.217
C7: O20 1.384, C23 1.387, C24 1.387
C8: C18 1.452, H19 1.082, C25 1.338
C10: H12 1.081, C14 1.391, C23 1.391
C13: H9 1.079, H16 1.078, C18 1.340
C14: H4 1.081, C10 1.391, C15 1.391
C15: H2 1.081, C14 1.391, C24 1.391
N17: H1 1.000, H21 1.003, C22 1.362
C18: C8 1.452, C13 1.340, O20 1.371
O20: C7 1.384, C18 1.371
C22: O3 1.217, N17 1.362, C25 1.485
C23: C7 1.387, C10 1.391, H11 1.081
C24: H5 1.081, C7 1.387, C15 1.391
C25: H6 1.082, C8 1.338, C22 1.485

Double bonds: O3=C22, C8=C25, C13=C18
Aromatic bonds: C7:C23, C7:C24, C10:C14, C10:C23, C14:C15, C15:C24

SMILES: C=C(/C=C/C(N)=O)Oc1ccccc1

Atoms in the order of the SMILES: C13, C18, C8, C25, C22, N17, O3, O20, C7, C24, C15, C14, C10, C23